**Geometry and vibrations (calculated, isolated molecules, Å, at the energy minimum)**

**COC(=O)[C@@H]1C=CCC[C@H]1S(C)(=O)=O, C9H14O4S**

28
COC(=O)[C@@H]1C=CCC[C@H]1S(C)(=O)=O C9H14O4S
H -3.44 -1.14 -1.25
O 2.19 1.21 -0.51
H -0.21 1.30 -1.07
H 2.22 -0.41 1.80
O -0.85 2.38 1.04
C -2.37 -0.96 -1.13
C -0.52 0.53 -0.36
C -0.76 3.04 2.32
H 0.28 3.13 2.61
C -0.37 1.14 1.02
H 2.70 -1.93 0.97
H 0.05 -0.83 -2.63
H 0.26 -1.33 0.38
H -2.69 0.93 -0.29
S 2.12 -0.22 -0.55
H 0.70 -2.30 -1.93
C 0.37 -0.70 -0.51
O 0.10 0.58 1.98
C -1.43 -2.02 -1.62
H 3.82 -0.53 0.98
H -1.78 -2.41 -2.58
H -1.30 2.47 3.07
C -1.97 0.18 -0.59
H -1.21 4.01 2.17
O 2.76 -0.93 -1.62
C -0.01 -1.49 -1.76
H -1.45 -2.87 -0.93
C 2.77 -0.84 0.97

Frequencies (harmonic, cm-1): 39, 52, 79, 108, 134, 155, 166, 200, 225, 234, 244, 287, 296, 329, 347, 401, 412, 465, 502, 535, 548, 651, 696, 708, 774, 780, 808, 890, 908, 938, 972, 981, 988, 998, 1008, 1056, 1065, 1101, 1125, 1175, 1185, 1186, 1215, 1216, 1233, 1253, 1278, 1299, 1328, 1351, 1359, 1376, 1378, 1402, 1421, 1459, 1473, 1480, 1484, 1497, 1501, 1508, 1703, 1785, 3021, 3053, 3059, 3061, 3068, 3070, 3076, 3126, 3152, 3165, 3166, 3184, 3184, 3186
Zero-point energy: 600 kJ/mol
Entropy at 298.15 K (vibrations below 60 cm^-1 counted as 60): 497.4 J/(mol K)
Rotational constants (GHz): 0.750, 0.602, 0.386

**FC(F)(F)OC(=S)C[SiH3], C3H5F3OSSi**

14
FC(F)(F)OC(=S)C[SiH3] C3H5F3OSSi
C 2.23 0.62 -0.62
H -1.73 -1.42 -0.67
C -0.02 -0.19 -0.84
Si -1.78 0.02 1.32
H -0.75 0.61 2.19
F 3.21 0.45 0.26
F 2.67 0.22 -1.80
S -0.37 0.57 -2.22
F 1.93 1.90 -0.67
C -0.95 -1.02 -0.03
H -0.41 -1.83 0.45
H -2.57 1.09 0.68
H -2.66 -0.87 2.10
O 1.19 -0.15 -0.17

Frequencies (harmonic, cm-1): 36, 48, 97, 114, 151, 171, 323, 348, 436, 466, 529, 549, 563, 620, 632, 730, 761, 792, 845, 930, 940, 961, 968, 1098, 1167, 1191, 1228, 1268, 1277, 1353, 1454, 2265, 2275, 2280, 3068, 3144
Zero-point energy: 210 kJ/mol
Entropy at 298.15 K (vibrations below 60 cm^-1 counted as 60): 420.9 J/(mol K)
Rotational constants (GHz): 1.758, 0.766, 0.627

**O=C(O)[C@@]1(N[C@@H]2N[C@@H]3[C@@H](CCC[C@@H]3B(O)O)CO2)CO[C@@H]1O, C12H21BN2O7**

43
O=C(O)[C@@]1(N[C@@H]2N[C@@H]3[C@@H](CCC[C@@H]3B(O)O)CO2)CO[C@@H]1O C12H21BN2O7
C 3.34 -0.05 0.90
N 1.24 -1.07 1.73
O 2.70 2.05 2.93
H -2.25 2.34 -2.61
H 3.81 -0.06 3.60
H -0.13 -1.24 -1.86
C -2.04 -1.21 -0.81
O 4.24 -0.83 1.70
C -2.94 -1.00 -2.03
O 0.59 1.72 2.35
H -3.24 0.35 -3.68
H 0.65 2.48 0.34
H -3.96 -0.84 -1.68
C -2.53 0.21 -2.86
C 0.36 -0.85 0.63
H 0.00 1.02 1.94
C -0.71 -1.85 -1.16
C 1.87 1.32 2.48
O 0.94 2.23 -0.54
H -1.55 0.05 -3.32
H -2.78 0.31 0.49
O 3.14 -1.93 3.44
C 2.26 -0.08 1.99
O 0.41 1.21 -2.56
B 0.01 1.59 -1.31
C -1.49 1.35 -0.83
H 0.88 -0.21 -0.09
H 0.76 -1.36 2.57
N -0.85 -0.15 1.07
O 0.07 -2.08 0.02
C 3.40 -0.72 2.84
H -3.49 1.63 -1.59
H -2.95 -1.90 -2.64
H 2.81 -2.51 2.75
C -2.49 1.46 -2.00
C -1.83 0.08 -0.01
H -1.69 2.18 -0.15
H 3.07 -0.56 -0.03
H -1.29 -0.76 1.76
H 1.31 1.48 -2.73
H -2.54 -1.91 -0.14
H -0.86 -2.83 -1.61
H 3.73 0.95 0.70

Frequencies (harmonic, cm-1): 30, 44, 68, 84, 97, 114, 119, 144, 151, 155, 204, 217, 235, 246, 262, 281, 304, 340, 343, 349, 386, 418, 425, 442, 462, 484, 512, 537, 568, 571, 586, 606, 618, 640, 660, 682, 701, 725, 751, 762, 770, 829, 856, 866, 872, 886, 934, 955, 962, 987, 997, 1008, 1025, 1028, 1036, 1044, 1056, 1063, 1083, 1091, 1104, 1110, 1118, 1127, 1135, 1159, 1177, 1182, 1188, 1214, 1246, 1264, 1271, 1282, 1287, 1293, 1312, 1316, 1323, 1333, 1335, 1357, 1365, 1370, 1374, 1389, 1393, 1400, 1407, 1420, 1429, 1439, 1452, 1460, 1490, 1497, 1502, 1510, 1510, 1514, 1524, 1810, 2994, 3007, 3012, 3024, 3027, 3033, 3038, 3053, 3061, 3065, 3067, 3079, 3108, 3116, 3129, 3135, 3465, 3538, 3771, 3794, 3834
Zero-point energy: 947 kJ/mol
Entropy at 298.15 K (vibrations below 60 cm^-1 counted as 60): 594.3 J/(mol K)
Rotational constants (GHz): 0.552, 0.197, 0.176

**O=C(O)[C@@]1(N[C@@H]2N[C@H]3[C@@H](CCC[C@@H]3B(O)O)CO2)CO[C@@H]1O, C12H21BN2O7**

43
O=C(O)[C@@]1(N[C@@H]2N[C@H]3[C@@H](CCC[C@@H]3B(O)O)CO2)CO[C@@H]1O C12H21BN2O7
C 1.26 1.50 3.80
N -0.24 1.72 1.83
N -0.49 -0.17 0.42
O 0.08 1.32 4.47
C 1.13 1.87 2.28
H 1.29 1.78 -2.25
B -2.00 -2.78 -0.07
H -0.28 -2.35 -4.43
H 1.64 -0.11 1.43
O 0.63 1.74 -0.34
H -2.11 -2.22 -2.79
C -1.14 -2.59 -2.46
C 2.04 0.66 2.07
H -0.47 1.87 -2.08
C 0.06 -0.54 -3.30
H -2.76 -4.49 0.57
H 1.88 2.17 4.39
O -2.85 -1.94 0.62
H -1.22 -0.47 1.05
H -1.18 -3.68 -2.51
O -2.07 -4.14 -0.00
H -0.68 2.63 1.92
H 3.06 0.93 1.79
C 1.65 3.25 1.97
C -0.42 1.28 0.47
H 0.90 -2.51 -3.13
O 2.99 3.34 2.07
H 1.26 -0.57 -1.51
C 0.44 1.38 -1.70
H 0.86 -0.18 -3.94
C 0.32 -0.12 -1.86
C -0.90 -2.15 -1.00
H 0.07 -2.57 -0.68
H 3.21 4.27 1.93
H -0.55 0.98 3.81
C -0.78 -0.63 -0.94
C -0.06 -2.06 -3.40
O 0.94 4.20 1.74
H -1.74 -0.20 -1.30
H -1.36 1.73 0.10
H -3.51 -2.38 1.16
H -0.87 -0.08 -3.65
O 1.95 0.30 3.47

Frequencies (harmonic, cm-1): 28, 30, 38, 48, 72, 79, 94, 102, 141, 152, 166, 205, 223, 242, 270, 278, 306, 316, 358, 361, 383, 393, 424, 443, 459, 472, 499, 505, 523, 535, 558, 564, 585, 592, 620, 649, 655, 706, 743, 754, 819, 828, 838, 858, 879, 885, 912, 935, 942, 956, 978, 990, 997, 1005, 1020, 1034, 1053, 1068, 1079, 1092, 1106, 1120, 1131, 1137, 1148, 1178, 1182, 1186, 1188, 1198, 1220, 1229, 1259, 1267, 1273, 1276, 1309, 1312, 1319, 1335, 1339, 1356, 1367, 1370, 1373, 1376, 1383, 1389, 1397, 1411, 1415, 1422, 1438, 1470, 1484, 1492, 1494, 1502, 1507, 1526, 1542, 1805, 2892, 2918, 2976, 2999, 3011, 3012, 3023, 3026, 3066, 3078, 3087, 3088, 3094, 3104, 3173, 3512, 3532, 3696, 3768, 3861, 3871
Zero-point energy: 944 kJ/mol
Entropy at 298.15 K (vibrations below 60 cm^-1 counted as 60): 617.1 J/(mol K)
Rotational constants (GHz): 0.471, 0.175, 0.145

**CC(=O)c1nc2ccc(C(=O)O)cc2[nH]1, C10H8N2O3**

23
CC(=O)c1nc2ccc(C(=O)O)cc2[nH]1 C10H8N2O3
C 2.64 -1.54 1.66
N 1.47 0.51 0.84
C 3.75 -0.73 2.25
H 4.23 -0.14 1.48
N 0.52 -1.48 0.40
H 4.46 -1.39 2.73
C -1.51 -0.63 -0.85
H 0.43 -2.48 0.42
C -0.29 1.89 -0.29
H -1.97 2.70 -1.34
C 1.56 -0.80 0.97
C -0.31 -0.54 -0.15
O -3.85 1.67 -2.37
O 2.58 -2.75 1.70
C -2.08 0.56 -1.26
H 3.34 -0.02 2.97
O -3.92 -0.57 -2.28
H -1.99 -1.57 -1.08
C -1.48 1.81 -0.99
C 0.30 0.70 0.13
H -4.67 1.48 -2.85
H 0.17 2.84 -0.08
C -3.36 0.46 -2.01

Frequencies (harmonic, cm-1): 53, 54, 75, 106, 112, 146, 195, 270, 280, 314, 355, 407, 433, 501, 537, 541, 563, 583, 606, 634, 648, 658, 722, 761, 762, 792, 841, 852, 914, 950, 965, 983, 1004, 1048, 1095, 1139, 1149, 1193, 1246, 1254, 1308, 1330, 1380, 1393, 1402, 1466, 1472, 1473, 1474, 1531, 1562, 1620, 1674, 1747, 1794, 3058, 3130, 3174, 3210, 3214, 3228, 3654, 3779
Zero-point energy: 447 kJ/mol
Entropy at 298.15 K (vibrations below 60 cm^-1 counted as 60): 470.9 J/(mol K)
Rotational constants (GHz): 2.030, 0.282, 0.248

**C#C[C@@H]1C(=O)OC[C@H]1CO, C7H8O3**

18
C#C[C@@H]1C(=O)OC[C@H]1CO C7H8O3
C -0.84 -0.54 1.51
H -0.04 -1.03 2.06
O -1.67 -2.35 -1.29
C -0.08 -0.57 -0.72
H -0.09 1.03 -4.07
H 2.77 0.66 1.38
C -0.29 0.40 0.44
H 1.29 1.78 0.02
H -1.05 1.13 0.16
H 0.86 -1.11 -0.56
C -0.09 0.58 -3.12
C 0.96 1.15 0.85
H -1.52 -0.05 2.20
C -0.09 0.03 -2.04
O -1.59 -1.53 0.79
O 1.95 0.20 1.19
C -1.20 -1.59 -0.50
H 0.73 1.80 1.70

Frequencies (harmonic, cm-1): 63, 101, 124, 155, 194, 226, 267, 288, 394, 459, 506, 560, 612, 648, 655, 660, 715, 868, 912, 944, 986, 1054, 1074, 1110, 1126, 1163, 1186, 1193, 1228, 1274, 1281, 1322, 1371, 1383, 1428, 1455, 1526, 1534, 1860, 2186, 3013, 3043, 3058, 3069, 3079, 3143, 3465, 3865
Zero-point energy: 370 kJ/mol
Entropy at 298.15 K (vibrations below 60 cm^-1 counted as 60): 405.2 J/(mol K)
Rotational constants (GHz): 1.673, 1.269, 0.820